Computed vibrations of C1C[C@@H]2CCN[C@@H]3CCN[C@H]3[C@@H]2C1, C11H20N2 (gas phase, harmonic)

Harmonic vibrations (cm^-1): 46, 88, 159, 171, 215, 250, 296, 318, 333, 365, 407, 459, 479, 532, 559, 594, 616, 658, 767, 798, 820, 876, 884, 889, 900, 919, 944, 950, 974, 1000, 1008, 1032, 1039, 1044, 1070, 1089, 1098, 1115, 1148, 1159, 1173, 1182, 1196, 1208, 1208, 1241, 1248, 1257, 1272, 1296, 1304, 1314, 1327, 1328, 1339, 1346, 1349, 1355, 1361, 1374, 1388, 1398, 1414, 1416, 1448, 1483, 1489, 1492, 1497, 1498, 1504, 1514, 1526, 2929, 2936, 2946, 2972, 3007, 3015, 3021, 3025, 3037, 3040, 3066, 3072, 3075, 3091, 3094, 3094, 3101, 3119, 3518, 3532
Zero-point energy: 192.3 kcal/mol
Entropy at 298.15 K (vibrations below 60 cm^-1 counted as 60): 429.1 J/(mol K)
Rotational constants (GHz): 1.244, 0.690, 0.473